**Bonds broken and formed (calculated, isolated molecules, 298.15 K, bond dissociation enthalpies in kcal/mol, ±0.4 kcal/mol)**

O=C1CCC1 + CCl → CC1CCC1=O + Cl: ΔH -9.6 kcal/mol
  broken: C-H in O=C1CCC1 93.5, C-Cl in CCl 83.6
  formed: C-C in CC1CCC1=O 83.7, H-Cl in Cl 103.0